## Enthalpies of homolysis of C#Cc1cccc(CCC2CC2)c1, calculated (isolated molecules, 298.15 K, from a machine-learned potential, ±2 kJ/mol)

bond: radicals formed; enthalpy of homolysis (kJ/mol)
C-C: [C]#C + [c]1cccc(CCC2CC2)c1; 585
C-C: C#Cc1c[c]ccc1 + [CH2]CC1CC1; 433
C-C: C#Cc1cccc([CH2])c1 + [CH2]C1CC1; 315
C-C: C#Cc1cccc(C[CH2])c1 + [CH]1CC1; 415
C-H: [C]#Cc1cccc(CCC2CC2)c1 + hydrogen atom ([H]); 545
C-H: C#Cc1[c]ccc(CCC2CC2)c1 + hydrogen atom ([H]); 478
C-H: C#Cc1c[c]cc(CCC2CC2)c1 + hydrogen atom ([H]); 472
C-H: C#Cc1cc[c]c(CCC2CC2)c1 + hydrogen atom ([H]); 472
C-H: C#Cc1cccc([CH]CC2CC2)c1 + hydrogen atom ([H]); 371
C-H: C#Cc1cccc(C[CH]C2CC2)c1 + hydrogen atom ([H]); 408
C-H: C#Cc1cccc(CC[C]2CC2)c1 + hydrogen atom ([H]); 445
C-H: C#Cc1cccc(CCC2[CH]C2)c1 + hydrogen atom ([H]); 456
C-H: C#Cc1[c]c(CCC2CC2)ccc1 + hydrogen atom ([H]); 476